Heats of reaction (computed, isolated molecules, 298.15 K, from a machine-learned potential, ±3 kJ/mol):

reaction: type, reaction enthalpy (kJ/mol)
CS(=O)(=O)c1cccc(S(C)(=O)=O)n1 + nitric acid (O[N+](=O)[O-]) ⇌ CS(=O)(=O)c1ccc([N+](=O)[O-])c(S(C)(=O)=O)n1 + water (O): nitration of the aromatic ring with nitric acid, -73.4
CS(=O)(=O)c1cccc(S(C)(=O)=O)n1 + chlorine (ClCl) ⇌ CS(=O)(=O)c1cccc(S(=O)(=O)CCl)n1 + hydrogen chloride (Cl): chlorination of a saturated carbon, -94.9
CS(=O)(=O)c1cccc(S(C)(=O)=O)n1 + nitric acid (O[N+](=O)[O-]) ⇌ CS(=O)(=O)c1cc([N+](=O)[O-])cc(S(C)(=O)=O)n1 + water (O): nitration of the aromatic ring with nitric acid, -99.0
CS(=O)(=O)c1cccc(S(C)(=O)=O)n1 + chlorine (ClCl) ⇌ CS(=O)(=O)c1cc(Cl)cc(S(C)(=O)=O)n1 + hydrogen chloride (Cl): chlorination of the aromatic ring, -115.2
CSc1cccc(C#N)n1 + water (O) ⇌ CSc1cccc(C(N)=O)n1: addition of water to the C≡N bond, -99.3
CSc1cccc(C#N)n1 + chlorine (ClCl) ⇌ N#Cc1cccc(SCCl)n1 + hydrogen chloride (Cl): chlorination of a saturated carbon, -105.4
CSc1cccc(C#N)n1 + nitric acid (O[N+](=O)[O-]) ⇌ CSc1nc(C#N)ccc1[N+](=O)[O-] + water (O): nitration of the aromatic ring with nitric acid, -101.1
CSc1cccc(C#N)n1 + chlorine (ClCl) ⇌ CSc1nc(C#N)ccc1Cl + hydrogen chloride (Cl): chlorination of the aromatic ring, -116.7
CSc1cccc(C(=O)O)n1 + hydrogen peroxide (OO) ⇌ CS(=O)c1cccc(C(=O)O)n1 + water (O): oxidation of the sulfur atom with hydrogen peroxide, -199.0
CSc1cccc(C(=O)O)n1 + methane (C) ⇌ CSc1cccc(C)n1 + formic acid (O=CO): exchange of groups with methane, 35.3
CSc1cccc(C(=O)O)n1 + chlorine (ClCl) ⇌ CSc1nc(C(=O)O)ccc1Cl + hydrogen chloride (Cl): chlorination of the aromatic ring, -116.5
CSc1cccc(C(=O)O)n1 + nitric acid (O[N+](=O)[O-]) ⇌ CSc1ccc([N+](=O)[O-])c(C(=O)O)n1 + water (O): nitration of the aromatic ring with nitric acid, -82.0
CSc1cccc(C(C)(C)C)n1 + nitric acid (O[N+](=O)[O-]) ⇌ CSc1cc([N+](=O)[O-])cc(C(C)(C)C)n1 + water (O): nitration of the aromatic ring with nitric acid, -120.5
CSc1cccc(C(C)(C)C)n1 + chlorine (ClCl) ⇌ CSc1cc(Cl)cc(C(C)(C)C)n1 + hydrogen chloride (Cl): chlorination of the aromatic ring, -123.9
CSc1cccc(C(C)(C)C)n1 + chlorine (ClCl) ⇌ CC(C)(C)c1cccc(SCCl)n1 + hydrogen chloride (Cl): chlorination of a saturated carbon, -111.6
CSc1cccc(C(C)(C)C)n1 + methane (C) ⇌ ethane (CC) + CSc1cccc(C(C)C)n1: exchange of groups with methane, 17.9
CSc1cccc(C(C)=O)n1 + hydroxylamine (NO) ⇌ CSc1cccc(C(C)=NO)n1 + water (O): oxime formation, -36.7
CSc1cccc(C(C)=O)n1 + hydrogen cyanide (C#N) ⇌ CSc1cccc(C(C)(O)C#N)n1: addition of hydrogen cyanide to the carbonyl group, -40.9
CSc1cccc(C(C)=O)n1 + methylamine (CN) ⇌ CN=C(C)c1cccc(SC)n1 + water (O): imine formation with methylamine, -4.2
CSc1cccc(C(C)=O)n1 + chlorine (ClCl) ⇌ CSc1cccc(C(=O)CCl)n1 + hydrogen chloride (Cl): chlorination of a saturated carbon, -101.5
CSc1cccc(C=O)n1 + chlorine (ClCl) ⇌ CSc1cc(Cl)cc(C=O)n1 + hydrogen chloride (Cl): chlorination of the aromatic ring, -119.6
CSc1cccc(C=O)n1 + chlorine (ClCl) ⇌ O=Cc1cccc(SCCl)n1 + hydrogen chloride (Cl): chlorination of a saturated carbon, -107.6
CSc1cccc(C=O)n1 + methanol (CO) ⇌ COC(O)c1cccc(SC)n1: addition of methanol to the carbonyl group, -45.0
CSc1cccc(C=O)n1 + nitric acid (O[N+](=O)[O-]) ⇌ CSc1nc(C=O)ccc1[N+](=O)[O-] + water (O): nitration of the aromatic ring with nitric acid, -104.3